# Electron affinities of radicals, calculated (gas phase, 298.15 K, ±2 kJ/mol)

| radical | anion | electron affinity (kJ/mol) |
| --- | --- | --- |
| [O]Cc1ccc(-c2ccccc2)s1 | [O-]Cc1ccc(-c2ccccc2)s1 | 228 |
| CN=C([O])COC | CN=C([O-])COC | 268 |
| C=CC([CH]C#N)CCC(C)(C)C | C=CC([CH-]C#N)CCC(C)(C)C | 154 |